**Enthalpies of isomers (computed, isolated molecules, 298.15 K)**

**C12H23NO3Si (±3 kJ/mol)**

{"isomer": "CCC[Si@@](C)(CC=O)[C@@H]1CN[C@@H]2O[C@@H](O)C[C@@H]21", "delta_h_relative_to_the_lowest_isomer_listed_kj_per_mol": 49.0}
{"isomer": "CN1C[C@@](C(=O)O)([Si](C)(C)C)[C@@H]2COCC[C@@H]21", "delta_h_relative_to_the_lowest_isomer_listed_kj_per_mol": 0.0}

**C13H19N (±3 kJ/mol)**

{"isomer": "NC[C@@H]1CCC[C@H]1Cc1ccccc1", "delta_h_relative_to_the_lowest_isomer_listed_kj_per_mol": 0.0}
{"isomer": "CC(C)(C)[C@@H]1C[C@H]1c1ccc(N)cc1", "delta_h_relative_to_the_lowest_isomer_listed_kj_per_mol": 46.6}
{"isomer": "CCN1CC[C@@H](Cc2ccccc2)C1", "delta_h_relative_to_the_lowest_isomer_listed_kj_per_mol": 31.8}

**C11H16N2O3 (±1.1 kJ/mol)**

{"isomer": "C=C[C@@]12NCO[C@@H]1C[C@H](C#N)[C@@H](OC)CO2", "delta_h_relative_to_the_lowest_isomer_listed_kj_per_mol": 15.2}
{"isomer": "C=C[C@@]12NCO[C@H]1C[C@@H](C#N)[C@@H](OC)CO2", "delta_h_relative_to_the_lowest_isomer_listed_kj_per_mol": 37.1}
{"isomer": "C=C[C@@]12NCO[C@@H]1C[C@@H](C#N)[C@H](OC)CO2", "delta_h_relative_to_the_lowest_isomer_listed_kj_per_mol": 0.0}
{"isomer": "C=C[C@@]12NCO[C@@H]1C[C@@H](C#N)[C@@H](OC)CO2", "delta_h_relative_to_the_lowest_isomer_listed_kj_per_mol": 2.6}

**C13H15ClN6O2 (±4 kJ/mol)**

{"isomer": "O=[N+]([O-])[C@@H]1Cc2ccc(CCCn3nnc(Cl)n3)cc2CN1", "delta_h_relative_to_the_lowest_isomer_listed_kj_per_mol": 150.7}
{"isomer": "Oc1ccc(C[C@@H]2COC[C@@H](/N=N/c3nnc[nH]3)[C@H]2Cl)nc1", "delta_h_relative_to_the_lowest_isomer_listed_kj_per_mol": 0.0}

**C7H13F (±1.5 kJ/mol)**

{"isomer": "CC[C@@H]1CC[C@H]1CF", "delta_h_relative_to_the_lowest_isomer_listed_kj_per_mol": 86.6}
{"isomer": "CC(C)(CF)C1CC1", "delta_h_relative_to_the_lowest_isomer_listed_kj_per_mol": 94.3}
{"isomer": "FCCCCC1CC1", "delta_h_relative_to_the_lowest_isomer_listed_kj_per_mol": 108.2}
{"isomer": "CC(C)[C@@H]1C[C@H]1CF", "delta_h_relative_to_the_lowest_isomer_listed_kj_per_mol": 89.7}
{"isomer": "CC[C@@H]1CC[C@@H](F)C1", "delta_h_relative_to_the_lowest_isomer_listed_kj_per_mol": 0.0}
{"isomer": "CC(C)C/C=C/CF", "delta_h_relative_to_the_lowest_isomer_listed_kj_per_mol": 70.3}

**C14H29N3O4Si (±1.3 kJ/mol)**

{"isomer": "C[C@@H]1[C@H](C[C@H](O)NO)O[C@@H]1[Si](C)(C)CNC(=O)NC1CCC1", "delta_h_relative_to_the_lowest_isomer_listed_kj_per_mol": 17.2}
{"isomer": "C[C@@H]1[C@H](C[C@@H](O)NO)O[C@H]1[Si](C)(C)CNC(=O)NC1CCC1", "delta_h_relative_to_the_lowest_isomer_listed_kj_per_mol": 17.8}
{"isomer": "C[C@@H]1[C@H](C[C@@H](O)NO)O[C@@H]1[Si](C)(C)CNC(=O)NC1CCC1", "delta_h_relative_to_the_lowest_isomer_listed_kj_per_mol": 0.0}
{"isomer": "C[C@@H]1[C@@H](C[C@H](O)NO)O[C@@H]1[Si](C)(C)CNC(=O)NC1CCC1", "delta_h_relative_to_the_lowest_isomer_listed_kj_per_mol": 8.1}

**C8H12O (±0.8 kJ/mol)**

{"isomer": "OC/C=C/C=C\\C1CC1", "delta_h_relative_to_the_lowest_isomer_listed_kj_per_mol": 7.1}
{"isomer": "OC/C=C/C=C/C1CC1", "delta_h_relative_to_the_lowest_isomer_listed_kj_per_mol": 0.0}
{"isomer": "OC/C=C\\C=C/C1CC1", "delta_h_relative_to_the_lowest_isomer_listed_kj_per_mol": 11.7}
{"isomer": "OC/C=C\\C=C\\C1CC1", "delta_h_relative_to_the_lowest_isomer_listed_kj_per_mol": 7.0}

**C5H10O2S (±0.8 kJ/mol)**

{"isomer": "OCC/C=C/OCS", "delta_h_relative_to_the_lowest_isomer_listed_kj_per_mol": 0.0}
{"isomer": "OCC/C=C\\OCS", "delta_h_relative_to_the_lowest_isomer_listed_kj_per_mol": 3.7}